Computed torsional energies of [SiH3]C[C@@H]1CO1 (gas phase, the rest relaxed at each angle, atoms numbered as in the SMILES, hydrogens last, from a machine-learned potential, ±0.4 kJ/mol)

Si1-C2-C3-C4 angle (degrees)  torsional energy (kJ/mol)
0                             7.1
60                            1.1
120                           3.4
180                           9.3
240                           4.6
300                           5.2